# Computed heats of reaction (gas phase, 298.15 K, from a machine-learned potential, ±2 kJ/mol)

reaction: type, reaction enthalpy (kJ/mol), Gibbs energy of reaction (kJ/mol)
C#CCN(S)C(=O)O + methylamine (CN) → C#CCN(S)C(=O)NC + water (O): condensation of the acid with methylamine, -37, -34
C#CCN(S)C(=O)O + hydrogen ([H][H]) → C=CCN(S)C(=O)O: hydrogenation of the C#C bond to C=C, -179, -142
C#CN(CCO)C(=O)O + methane (C) → C#CN(CC)C(=O)O + methanol (CO): exchange of groups with methane, 23, 12
C#CN(CCO)C(=O)O + methane (C) → C#CN(C)C(=O)O + ethanol (CCO): exchange of groups with methane, 21, 7
C#CN(S)C(=O)O + methanol (CO) → C#CN(S)C(=O)OC + water (O): esterification with methanol, -30, -27
C#CN(S)C(=O)O + hydrogen ([H][H]) → C=CN(S)C(=O)O: hydrogenation of the C#C bond to C=C, -221, -182